# Bond dissociation enthalpy by substituent (calculated, isolated molecules, 298.15 K, machine-learned potential, ±0.6 kcal/mol)

substituent: molecule; product; bond dissociation enthalpy (kcal/mol)
mercapto: CN(Cc1ccco1)C(=O)CS; CN(Cc1ccco1)C(=O)[CH]S + [H]; 84.7
4-chlorophenyl: CN(Cc1ccco1)C(=O)Cc1ccc(Cl)cc1; CN(Cc1ccco1)C(=O)[CH]c1ccc(Cl)cc1 + [H]; 87.7
oxiranyl: CN(Cc1ccco1)C(=O)CC1CO1; CN(Cc1ccco1)C(=O)[CH]C1CO1 + [H]; 93.8
ethyl: CCCC(=O)N(C)Cc1ccco1; CC[CH]C(=O)N(C)Cc1ccco1 + [H]; 94.6
2-hydroxyethyl: CN(Cc1ccco1)C(=O)CCCO; CN(Cc1ccco1)C(=O)[CH]CCO + [H]; 94.6
difluoromethyl: CN(Cc1ccco1)C(=O)CC(F)F; CN(Cc1ccco1)C(=O)[CH]C(F)F + [H]; 98.2
H: CC(=O)N(C)Cc1ccco1; [CH2]C(=O)N(C)Cc1ccco1 + [H]; 98.9

4-(trifluoromethyl)phenyl: CC(Br)c1ccc(C(F)(F)F)cc1; [CH3] + FC(F)(F)c1ccc([CH]Br)cc1; 78.4
phenyl: CC(Br)c1ccccc1; [CH3] + Br[CH]c1ccccc1; 78.4
methoxycarbonyl: COC(=O)C(C)Br; COC(=O)[CH]Br + [CH3]; 84.6
silyl: CC([SiH3])Br; [CH3] + [SiH3][CH]Br; 85.1
hydroxy: CC(O)Br; [CH3] + O[CH]Br; 89.3
methyl: CC(C)Br; [CH3] + C[CH]Br; 89.5
methoxy: COC(C)Br; CO[CH]Br + [CH3]; 90.2
H: CCBr; [CH3] + [CH2]Br; 90.3
aminomethyl: CC(Br)CN; [CH3] + NC[CH]Br; 90.3
2-hydroxyethyl: CC(Br)CCO; [CH3] + OCC[CH]Br; 90.4
cyanomethyl: CC(Br)CC#N; [CH3] + N#CC[CH]Br; 91.3
hydroxymethyl: CC(Br)CO; [CH3] + OC[CH]Br; 91.6

H: CC(=O)N(C)CCc1ccccc1; CC(=O)[N]CCc1ccccc1 + [CH3]; 89.2
methylthio: CSCC(=O)N(C)CCc1ccccc1; CSCC(=O)[N]CCc1ccccc1 + [CH3]; 89.6
acetyl: CC(=O)CC(=O)N(C)CCc1ccccc1; CC(=O)CC(=O)[N]CCc1ccccc1 + [CH3]; 89.9
methyl: CCC(=O)N(C)CCc1ccccc1; CCC(=O)[N]CCc1ccccc1 + [CH3]; 89.9
cyclopropyl: CN(CCc1ccccc1)C(=O)CC1CC1; [CH3] + O=C(CC1CC1)[N]CCc1ccccc1; 90.0
amino: CN(CCc1ccccc1)C(=O)CN; [CH3] + NCC(=O)[N]CCc1ccccc1; 90.3
carbamoyl: CN(CCc1ccccc1)C(=O)CC(N)=O; [CH3] + NC(=O)CC(=O)[N]CCc1ccccc1; 90.7
dimethylamino: CN(C)CC(=O)N(C)CCc1ccccc1; CN(C)CC(=O)[N]CCc1ccccc1 + [CH3]; 91.0
ethynyl: C#CCC(=O)N(C)CCc1ccccc1; C#CCC(=O)[N]CCc1ccccc1 + [CH3]; 91.1
bromo: CN(CCc1ccccc1)C(=O)CBr; [CH3] + O=C(CBr)[N]CCc1ccccc1; 91.4
formyl: CN(CCc1ccccc1)C(=O)CC=O; [CH3] + O=CCC(=O)[N]CCc1ccccc1; 91.7
acetamido: CC(=O)NCC(=O)N(C)CCc1ccccc1; CC(=O)NCC(=O)[N]CCc1ccccc1 + [CH3]; 91.9